# Calculated electron affinities of radicals (gas phase, 298.15 K, machine-learned potential, ±0.5 kcal/mol)

radical                      anion                         electron affinity (kcal/mol)
CC(C)c1cnccc1C[NH]           CC(C)c1cnccc1C[NH-]           31.4
[CH2]C(=O)OCC#CCCC           [CH2-]C(=O)OCC#CCCC           42.7
[NH]c1ccc(C=CC=N)cc1         N=CC=Cc1ccc([NH-])cc1         52.3
CSCC([O])c1ccc(C(F)(F)F)cc1  CSCC([O-])c1ccc(C(F)(F)F)cc1  65.6
COCC[S]                      COCC[S-]                      49.0